Calculated bond lengths and angles (gas phase, atoms numbered as in the SMILES, hydrogens last)

CO/C(CC(=O)O)=N/Cc1ccccc1

| bond | length (Å) |
| --- | --- |
| C1-O2 | 1.426 |
| O2-C3 | 1.347 |
| C3-C4 | 1.510 |
| C4-C5 | 1.508 |
| C5=O6 | 1.203 |
| C5-O7 | 1.342 |
| C3=N8 | 1.265 |
| N8-C9 | 1.455 |
| C9-C10 | 1.511 |
| C10:C11 | 1.392 |
| C11:C12 | 1.393 |
| C12:C13 | 1.389 |
| C13:C14 | 1.393 |
| C14:C15 | 1.389 |
| C15:C10 | 1.396 |

| angle | value (degrees) |
| --- | --- |
| C1-O2-C3 | 115.3 |
| O2-C3-C4 | 110.3 |
| O2-C3-N8 | 121.2 |
| C4-C3-N8 | 128.5 |
| C3-C4-C5 | 113.1 |
| C4-C5-O6 | 124.9 |
| C4-C5-O7 | 111.7 |
| O6-C5-O7 | 123.4 |
| C3-N8-C9 | 119.3 |
| N8-C9-C10 | 110.8 |
| C9-C10-C11 | 120.6 |
| C9-C10-C15 | 120.3 |
| C11-C10-C15 | 119.1 |
| C10-C11-C12 | 120.5 |

CO/C(CC(=O)O)=N\Cc1ccccc1

| bond | length (Å) |
| --- | --- |
| C1-O2 | 1.427 |
| O2-C3 | 1.349 |
| C3-C4 | 1.502 |
| C4-C5 | 1.533 |
| C5=O6 | 1.203 |
| C5-O7 | 1.321 |
| C3=N8 | 1.270 |
| N8-C9 | 1.463 |
| C9-C10 | 1.507 |
| C10:C11 | 1.395 |
| C11:C12 | 1.389 |
| C12:C13 | 1.392 |
| C13:C14 | 1.389 |
| C14:C15 | 1.392 |
| C15:C10 | 1.392 |

| angle | value (degrees) |
| --- | --- |
| C1-O2-C3 | 120.0 |
| O2-C3-C4 | 118.4 |
| O2-C3-N8 | 120.3 |
| C4-C3-N8 | 121.3 |
| C3-C4-C5 | 119.3 |
| C4-C5-O6 | 118.5 |
| C4-C5-O7 | 118.3 |
| O6-C5-O7 | 123.2 |
| C3-N8-C9 | 119.4 |
| N8-C9-C10 | 110.6 |
| C9-C10-C11 | 120.0 |
| C9-C10-C15 | 120.9 |
| C11-C10-C15 | 119.1 |
| C10-C11-C12 | 120.5 |